Enthalpies of isomers (computed, isolated molecules, 298.15 K):

C9H13NO3S (±0.6 kcal/mol)

{"isomer": "CO/C(Cc1ccco1)=N/C[S@](C)=O", "enthalpy_above_the_lowest_of_these_kcal_per_mol": 39.9}
{"isomer": "CO[C@](O)(C[S@@](C)=O)c1ccncc1", "enthalpy_above_the_lowest_of_these_kcal_per_mol": 18.7}
{"isomer": "O=C(O)[C@H]1OCC[C@@]23SCN[C@@H]2C[C@H]13", "enthalpy_above_the_lowest_of_these_kcal_per_mol": 16.0}
{"isomer": "COc1cccc(NCS(C)(=O)=O)c1", "enthalpy_above_the_lowest_of_these_kcal_per_mol": 13.6}
{"isomer": "C[S@](=O)CC(O)(O)c1ccc(N)cc1", "enthalpy_above_the_lowest_of_these_kcal_per_mol": 0.0}

C10H21N5O (±0.7 kcal/mol)

{"isomer": "CNc1nnnn1C(C)(C)COCC(C)C", "enthalpy_above_the_lowest_of_these_kcal_per_mol": 34.7}
{"isomer": "NC(=O)[C@H]1CN[C@H](NC[C@@H]2CCCNC2)N1", "enthalpy_above_the_lowest_of_these_kcal_per_mol": 0.0}

C12H20ClNO2 (±0.3 kcal/mol)

{"isomer": "CO[C@]1(Cl)CC[C@H]2[C@@H](CCC[C@@H]2C(N)=O)C1", "enthalpy_above_the_lowest_of_these_kcal_per_mol": 6.3}
{"isomer": "CO[C@]1(Cl)CC[C@H]2[C@H](CCC[C@@H]2C(N)=O)C1", "enthalpy_above_the_lowest_of_these_kcal_per_mol": 2.9}
{"isomer": "CO[C@]1(Cl)CC[C@H]2[C@@H](CCC[C@H]2C(N)=O)C1", "enthalpy_above_the_lowest_of_these_kcal_per_mol": 2.0}
{"isomer": "CO[C@]1(Cl)CC[C@@H]2[C@H](CCC[C@H]2C(N)=O)C1", "enthalpy_above_the_lowest_of_these_kcal_per_mol": 0.0}

C11H14F3N (±0.7 kcal/mol)

{"isomer": "NCCCCc1ccc(C(F)(F)F)cc1", "enthalpy_above_the_lowest_of_these_kcal_per_mol": 7.7}
{"isomer": "CC[C@H](N)Cc1ccc(C(F)(F)F)cc1", "enthalpy_above_the_lowest_of_these_kcal_per_mol": 3.8}
{"isomer": "Cc1cc(C(C)(C)C)nc(C(F)(F)F)c1", "enthalpy_above_the_lowest_of_these_kcal_per_mol": 0.0}

C8H11ClO (±0.2 kcal/mol)

{"isomer": "O=C[C@H]1CCC=C[C@H]1CCl", "enthalpy_above_the_lowest_of_these_kcal_per_mol": 2.0}
{"isomer": "O=C[C@H]1CCC=C[C@@H]1CCl", "enthalpy_above_the_lowest_of_these_kcal_per_mol": 0.0}

C2H6N2O2S (±0.17 kcal/mol)

{"isomer": "CS(=O)(=O)/C=N/N", "enthalpy_above_the_lowest_of_these_kcal_per_mol": 2.2}
{"isomer": "CS(=O)(=O)/C=N\\N", "enthalpy_above_the_lowest_of_these_kcal_per_mol": 0.0}

C7H6F3N3O4S (±0.8 kcal/mol)

{"isomer": "CS(=O)(=O)c1nc(/C=N/O)c(F)c(C(O)(F)F)n1", "enthalpy_above_the_lowest_of_these_kcal_per_mol": 21.2}
{"isomer": "NS(=O)(=O)c1cc(C(F)(F)F)ncc1/C(O)=N/O", "enthalpy_above_the_lowest_of_these_kcal_per_mol": 0.0}

C4H7FN2O2 (±0.19 kcal/mol)

{"isomer": "N/C=N/OC(=O)CCF", "enthalpy_above_the_lowest_of_these_kcal_per_mol": 3.8}
{"isomer": "N/C=N\\OC(=O)CCF", "enthalpy_above_the_lowest_of_these_kcal_per_mol": 0.0}